Heats of reaction, calculated (gas phase, 298.15 K, machine-learned potential, ±2 kJ/mol)

reaction                                                                           type                                             heat of reaction (kJ/mol)
Cc1ncc[nH]1 + chlorine (ClCl) = Cc1nc(Cl)c[nH]1 + hydrogen chloride (Cl)           chlorination of the aromatic ring                -116.8
Cc1ncc[nH]1 + chlorine (ClCl) = ClCc1ncc[nH]1 + hydrogen chloride (Cl)             chlorination of a saturated carbon               -111.4
Cc1ncc[nH]1 + nitric acid (O[N+](=O)[O-]) = Cc1nc([N+](=O)[O-])c[nH]1 + water (O)  nitration of the aromatic ring with nitric acid  -120.5
Cc1ncc[nH]1 + chlorine (ClCl) = Cc1ncc(Cl)[nH]1 + hydrogen chloride (Cl)           chlorination of the aromatic ring                -109.3